## Geometry and vibrations (calculated, isolated molecules, Å, at the energy minimum)

### C[C@@]1([Si](C)(C)C)C[C@H](COc2cnns2)S[C@@H](C(=O)O)S1, C12H20N2O3S3Si

41
C[C@@]1([Si](C)(C)C)C[C@H](COc2cnns2)S[C@@H](C(=O)O)S1
C 0.616 -1.109 0.980
C 0.418 -0.706 -0.487
Si -0.224 -2.220 -1.478
C -1.691 -2.921 -0.556
C 1.123 -3.506 -1.592
C -0.750 -1.689 -3.188
C -0.603 0.432 -0.621
C -0.193 1.747 0.028
C -1.354 2.727 0.085
O -2.422 2.222 0.896
C -2.223 2.281 2.219
C -1.172 2.759 2.965
N -1.369 2.649 4.309
N -2.485 2.120 4.652
S -3.416 1.704 3.291
S 1.107 2.597 -0.911
C 2.422 1.381 -0.769
C 3.069 1.370 0.601
O 2.514 1.551 1.653
O 4.384 1.112 0.499
S 1.996 -0.304 -1.306
H 1.049 -0.308 1.576
H -0.345 -1.375 1.426
H 1.278 -1.971 1.058
H -2.134 -3.729 -1.141
H -2.467 -2.173 -0.391
H -1.404 -3.332 0.412
H 1.481 -3.805 -0.606
H 1.979 -3.146 -2.164
H 0.739 -4.397 -2.091
H -1.646 -1.067 -3.164
H -0.977 -2.569 -3.793
H 0.040 -1.130 -3.690
H -0.823 0.625 -1.674
H -1.530 0.101 -0.140
H 0.189 1.584 1.034
H -1.794 2.861 -0.902
H -1.034 3.698 0.467
H -0.248 3.177 2.603
H 3.177 1.685 -1.493
H 4.728 1.074 1.401

Frequencies (harmonic, cm-1): 14, 23, 35, 44, 47, 74, 90, 101, 109, 131, 150, 159, 162, 173, 185, 200, 206, 222, 223, 230, 253, 262, 268, 274, 303, 304, 331, 351, 361, 414, 431, 463, 495, 516, 560, 576, 607, 632, 644, 647, 656, 684, 686, 700, 703, 735, 747, 769, 772, 779, 799, 825, 841, 864, 866, 871, 874, 892, 930, 936, 963, 1027, 1064, 1091, 1118, 1134, 1146, 1152, 1163, 1193, 1220, 1236, 1260, 1275, 1288, 1291, 1298, 1313, 1332, 1341, 1348, 1387, 1398, 1413, 1419, 1457, 1458, 1462, 1465, 1469, 1474, 1478, 1499, 1505, 1520, 1540, 1806, 3014, 3028, 3028, 3029, 3030, 3048, 3071, 3093, 3102, 3106, 3107, 3109, 3110, 3118, 3119, 3119, 3124, 3130, 3246, 3765
Zero-point energy: 829.6 kJ/mol
Entropy at 298.15 K (vibrations below 60 cm^-1 counted as 60): 693.7 J/(mol K)
Rotational constants (GHz): 0.291, 0.162, 0.128

### C[C@@]1([Si](C)(C)C)C[C@H](COc2cnns2)S[C@H](C(=O)O)S1, C12H20N2O3S3Si

41
C[C@@]1([Si](C)(C)C)C[C@H](COc2cnns2)S[C@H](C(=O)O)S1
C -0.772 -1.518 -0.240
C -0.788 -0.131 0.411
Si -1.051 -0.312 2.302
C -2.771 -0.955 2.630
C 0.216 -1.532 2.935
C -0.816 1.342 3.131
C 0.526 0.624 0.166
C 0.875 0.876 -1.296
C 2.274 1.458 -1.430
O 3.266 0.554 -0.932
C 3.563 -0.497 -1.703
C 4.310 -1.574 -1.291
N 4.519 -2.500 -2.260
N 3.986 -2.230 -3.394
S 3.157 -0.739 -3.347
S -0.224 2.082 -2.093
C -1.760 1.158 -1.884
C -2.871 1.965 -2.521
O -2.764 3.098 -2.903
O -4.003 1.248 -2.613
S -2.223 0.835 -0.158
H 0.120 -2.069 0.066
H -0.764 -1.468 -1.329
H -1.650 -2.095 0.049
H -2.957 -1.900 2.120
H -2.902 -1.125 3.701
H -3.534 -0.246 2.308
H 0.136 -1.610 4.021
H 1.235 -1.221 2.704
H 0.063 -2.528 2.520
H -1.115 1.276 4.178
H 0.225 1.667 3.105
H -1.424 2.113 2.655
H 1.341 0.032 0.598
H 0.504 1.587 0.680
H 0.830 -0.053 -1.869
H 2.498 1.711 -2.470
H 2.375 2.353 -0.821
H 4.719 -1.713 -0.305
H -1.690 0.206 -2.411
H -4.662 1.831 -3.012

Frequencies (harmonic, cm-1): 16, 23, 30, 32, 39, 64, 82, 83, 106, 116, 146, 156, 158, 169, 183, 189, 199, 217, 221, 245, 250, 253, 264, 276, 296, 307, 323, 356, 373, 413, 429, 456, 487, 525, 550, 552, 614, 628, 634, 636, 644, 668, 684, 701, 703, 729, 743, 755, 770, 778, 791, 827, 858, 864, 866, 871, 872, 887, 933, 944, 958, 1029, 1060, 1089, 1119, 1126, 1150, 1151, 1162, 1173, 1214, 1228, 1254, 1289, 1292, 1295, 1299, 1317, 1325, 1338, 1346, 1389, 1392, 1408, 1413, 1456, 1457, 1462, 1464, 1469, 1473, 1478, 1496, 1499, 1510, 1542, 1816, 3013, 3025, 3028, 3028, 3030, 3034, 3055, 3064, 3078, 3091, 3107, 3108, 3110, 3114, 3117, 3117, 3120, 3122, 3253, 3765
Zero-point energy: 827.2 kJ/mol
Entropy at 298.15 K (vibrations below 60 cm^-1 counted as 60): 701.5 J/(mol K)
Rotational constants (GHz): 0.276, 0.158, 0.117

### O=S1(=O)CCC=C1c1ccccc1, C10H10O2S

23
O=S1(=O)CCC=C1c1ccccc1
O -1.035 1.615 -2.069
S 0.242 1.485 -1.424
O 0.721 2.561 -0.608
C 1.478 1.003 -2.624
C 1.534 -0.524 -2.581
C 0.966 -0.961 -1.256
C 0.294 -0.052 -0.544
C -0.380 -0.200 0.750
C -1.510 0.562 1.057
C -2.148 0.400 2.280
C -1.667 -0.517 3.208
C -0.536 -1.271 2.910
C 0.107 -1.111 1.691
H 2.411 1.452 -2.294
H 1.179 1.415 -3.583
H 2.558 -0.875 -2.699
H 0.948 -0.963 -3.390
H 1.066 -1.988 -0.932
H -1.895 1.269 0.336
H -3.023 0.992 2.507
H -2.163 -0.638 4.160
H -0.148 -1.975 3.633
H 1.001 -1.679 1.473

Frequencies (harmonic, cm-1): 34, 67, 94, 123, 216, 242, 276, 308, 325, 407, 439, 455, 526, 599, 607, 626, 651, 687, 704, 747, 771, 828, 858, 874, 932, 943, 975, 991, 1003, 1009, 1018, 1054, 1057, 1106, 1147, 1169, 1176, 1208, 1215, 1273, 1279, 1302, 1328, 1343, 1365, 1370, 1463, 1482, 1494, 1533, 1626, 1650, 1686, 3054, 3093, 3101, 3166, 3180, 3187, 3189, 3196, 3203, 3212
Zero-point energy: 474.0 kJ/mol
Entropy at 298.15 K (vibrations below 60 cm^-1 counted as 60): 435.5 J/(mol K)
Rotational constants (GHz): 1.565, 0.503, 0.423

### CCO[C@@]1(OC(C)C)CCC[C@@H](OC)S1, C11H22O3S

37
CCO[C@@]1(OC(C)C)CCC[C@@H](OC)S1
C -1.610 -1.787 -2.160
C -0.766 -1.661 -0.915
O -0.556 -0.265 -0.687
C 0.544 0.084 0.090
O 1.757 -0.267 -0.529
C 1.988 0.289 -1.835
C 3.075 1.342 -1.742
C 2.387 -0.853 -2.748
C 0.403 1.574 0.362
C -0.829 1.902 1.198
C -0.766 1.291 2.590
C -0.721 -0.231 2.571
O -1.912 -0.799 2.058
C -2.957 -0.821 3.008
S 0.702 -0.863 1.657
H -1.839 -2.834 -2.352
H -1.088 -1.381 -3.026
H -2.547 -1.245 -2.039
H -1.271 -2.082 -0.046
H 0.195 -2.162 -1.033
H 1.058 0.730 -2.199
H 3.985 0.896 -1.343
H 2.778 2.159 -1.087
H 3.293 1.752 -2.729
H 2.625 -0.478 -3.743
H 3.266 -1.356 -2.347
H 1.582 -1.580 -2.834
H 1.311 1.907 0.867
H 0.337 2.084 -0.601
H -1.718 1.542 0.681
H -0.919 2.985 1.287
H -1.634 1.607 3.173
H 0.122 1.646 3.119
H -0.552 -0.607 3.587
H -3.789 -1.347 2.549
H -3.285 0.183 3.286
H -2.651 -1.356 3.913

Frequencies (harmonic, cm-1): 39, 49, 58, 64, 92, 119, 134, 145, 178, 211, 214, 244, 250, 253, 270, 276, 302, 311, 351, 371, 414, 429, 437, 444, 482, 536, 574, 621, 728, 761, 818, 824, 836, 881, 893, 918, 933, 948, 952, 981, 1008, 1016, 1083, 1090, 1097, 1115, 1132, 1145, 1160, 1170, 1180, 1189, 1194, 1206, 1220, 1221, 1241, 1294, 1313, 1325, 1360, 1367, 1383, 1385, 1391, 1399, 1404, 1411, 1420, 1430, 1472, 1478, 1485, 1488, 1492, 1493, 1494, 1502, 1505, 1508, 1515, 1516, 1531, 2994, 3000, 3037, 3039, 3042, 3042, 3043, 3053, 3054, 3061, 3062, 3080, 3096, 3099, 3109, 3115, 3123, 3123, 3129, 3130, 3133, 3140
Zero-point energy: 854.6 kJ/mol
Entropy at 298.15 K (vibrations below 60 cm^-1 counted as 60): 558.1 J/(mol K)
Rotational constants (GHz): 0.841, 0.387, 0.323

### CCO[C@@]1(OC(C)C)CCC[C@H](OC)S1, C11H22O3S

37
CCO[C@@]1(OC(C)C)CCC[C@H](OC)S1
C -2.928 2.646 -1.320
C -1.863 1.615 -1.600
O -0.924 1.674 -0.529
C 0.038 0.645 -0.508
O -0.520 -0.606 -0.259
C -1.171 -0.858 0.994
C -2.650 -0.526 0.928
C -0.937 -2.326 1.284
C 0.791 0.489 -1.821
C 1.967 -0.475 -1.715
C 3.049 0.022 -0.768
C 2.574 0.160 0.665
O 2.356 -1.128 1.181
C 2.233 -1.148 2.588
S 1.148 1.288 0.814
H -3.457 2.418 -0.396
H -3.650 2.668 -2.136
H -2.481 3.634 -1.225
H -2.289 0.612 -1.666
H -1.363 1.838 -2.545
H -0.690 -0.244 1.758
H -3.122 -1.079 0.115
H -3.133 -0.815 1.862
H -2.807 0.538 0.775
H -1.366 -2.597 2.248
H -1.409 -2.936 0.513
H 0.129 -2.542 1.290
H 0.086 0.111 -2.563
H 1.127 1.479 -2.134
H 2.399 -0.610 -2.707
H 1.606 -1.447 -1.382
H 3.891 -0.671 -0.766
H 3.414 0.996 -1.098
H 3.339 0.669 1.264
H 2.134 -2.188 2.883
H 3.123 -0.720 3.060
H 1.356 -0.587 2.917

Frequencies (harmonic, cm-1): 38, 71, 83, 98, 115, 126, 135, 156, 174, 202, 229, 242, 246, 262, 267, 300, 304, 323, 347, 368, 396, 412, 443, 463, 488, 546, 576, 604, 707, 734, 813, 828, 860, 871, 889, 928, 934, 948, 951, 972, 1022, 1046, 1057, 1100, 1104, 1123, 1142, 1154, 1158, 1169, 1184, 1186, 1193, 1206, 1216, 1237, 1245, 1298, 1308, 1327, 1363, 1372, 1380, 1387, 1390, 1401, 1405, 1406, 1416, 1430, 1473, 1475, 1483, 1486, 1492, 1493, 1496, 1499, 1502, 1509, 1518, 1522, 1536, 2994, 3004, 3029, 3038, 3041, 3042, 3045, 3049, 3054, 3058, 3070, 3075, 3089, 3097, 3108, 3110, 3118, 3128, 3136, 3140, 3143, 3150
Zero-point energy: 855.8 kJ/mol
Entropy at 298.15 K (vibrations below 60 cm^-1 counted as 60): 546.6 J/(mol K)
Rotational constants (GHz): 0.743, 0.446, 0.353

### O=C(O)c1ccc2ccc(C3CC3)cc2n1, C13H11NO2

27
O=C(O)c1ccc2ccc(C3CC3)cc2n1
O -1.206 1.616 5.244
C -1.197 0.780 4.381
O -1.673 -0.454 4.554
C -0.648 1.031 3.003
C -0.103 2.290 2.685
C 0.386 2.476 1.420
C 0.328 1.415 0.489
C 0.808 1.521 -0.839
C 0.723 0.458 -1.696
C 0.156 -0.779 -1.285
C 0.070 -1.930 -2.212
C -0.194 -1.717 -3.683
C 1.155 -2.177 -3.231
C -0.314 -0.896 0.001
C -0.240 0.187 0.907
N -0.720 0.016 2.168
H -1.542 -0.910 3.703
H -0.090 3.060 3.441
H 0.816 3.423 1.121
H 1.244 2.455 -1.165
H 1.098 0.564 -2.705
H -0.378 -2.812 -1.777
H -0.838 -2.427 -4.177
H -0.296 -0.696 -4.021
H 1.436 -3.203 -3.416
H 1.970 -1.470 -3.262
H -0.751 -1.821 0.353

Frequencies (harmonic, cm-1): 46, 74, 97, 119, 119, 193, 218, 254, 281, 348, 369, 390, 430, 489, 509, 561, 573, 601, 635, 669, 692, 747, 759, 766, 790, 798, 803, 834, 835, 877, 891, 907, 937, 971, 982, 983, 1004, 1051, 1058, 1077, 1122, 1133, 1151, 1170, 1194, 1206, 1227, 1241, 1268, 1304, 1328, 1376, 1381, 1418, 1434, 1475, 1478, 1492, 1520, 1552, 1613, 1640, 1674, 1834, 3147, 3150, 3175, 3176, 3185, 3189, 3192, 3229, 3234, 3247, 3601
Zero-point energy: 559.2 kJ/mol
Entropy at 298.15 K (vibrations below 60 cm^-1 counted as 60): 467.3 J/(mol K)
Rotational constants (GHz): 1.488, 0.261, 0.226